## Computed bonds broken and formed (gas phase, 298.15 K, bond dissociation enthalpies in kcal/mol, ±0.5 kcal/mol)

Nc1ccc(C2C3C=CC=CC32)cc1 + chloromethane (CCl) → methane (C) + Nc1ccc(C2(Cl)C3C=CC=CC32)cc1
Broken: H-C in Nc1ccc(C2C3C=CC=CC32)cc1 97.1, C-Cl in chloromethane (CCl) 83.6
Formed: H-C in methane (C) 104.7, C-Cl in Nc1ccc(C2(Cl)C3C=CC=CC32)cc1 79.4
ΔH = 180.7 - 184.1 = -3.4 kcal/mol

O=CC1C2C=CC=CC12 + hydrogen chloride (Cl) → O=CCl + C1=CC2CC2C=C1
Broken: C-C in O=CC1C2C=CC=CC12 96.2, Cl-H in hydrogen chloride (Cl) 103.0
Formed: C-Cl in O=CCl 82.9, C-H in C1=CC2CC2C=C1 108.4
ΔH = 199.2 - 191.3 = 7.9 kcal/mol

C#CCC1C=CC=C1 + hydrogen peroxide (OO) → OCC1C=CC=C1 + hydroxyacetylene (C#CO)
Broken: C-C in C#CCC1C=CC=C1 125.6, O-O in hydrogen peroxide (OO) 50.1
Formed: C-O in OCC1C=CC=C1 94.6, C-O in hydroxyacetylene (C#CO) 122.4
ΔH = 175.7 - 217.0 = -41.3 kcal/mol